## Reaction thermochemistry, calculated (gas phase, 298.15 K, from a machine-learned potential, ±0.03 eV)

reaction,ΔH (eV),ΔG (eV)
NC(Br)C(=O)OCC=O + ammonia (N) → NC(N)C(=O)OCC=O + hydrogen bromide (Br),0.172,0.197
NC(Br)C(=O)OCC=O + methanol (CO) → COC(O)COC(=O)C(N)Br,-0.607,-0.014
NC(Br)C(=O)OCCc1ccccc1 + chlorine (ClCl) → NC(Br)C(=O)OCCc1ccccc1Cl + hydrogen chloride (Cl),-1.299,-1.266
NC(Br)C(=O)OCCc1ccccc1 + chlorine (ClCl) → NC(Cl)(Br)C(=O)OCCc1ccccc1 + hydrogen chloride (Cl),-1.002,-0.980